Computed conformers (isolated molecules, atoms numbered as in the SMILES, hydrogens last, ±0.1 kcal/mol)

CNc1cccc2c1C[C@@H](C=O)CC2:

conformer: shape, ΔE (kcal/mol)
- 1: C1-N2-C3-C4 12°; C9-C10-C11-O12 126°, 0.00
- 2: C1-N2-C3-C4 -12°; C9-C10-C11-O12 145°, 0.28
- 3: C1-N2-C3-C4 -108°; C9-C10-C11-O12 143°, 3.04
- 4: C1-N2-C3-C4 -95°; C9-C10-C11-O12 126°, 4.09

C#C[C@@H]1CCC[C@H](S)O1:

- 1: C6-C7-S8-H19 -53°; C2 on C3 equatorial; S8 on C7 equatorial, 0.00
- 2: C6-C7-S8-H19 57°; C2 on C3 equatorial; S8 on C7 equatorial, 1.85
- 3: C6-C7-S8-H19 -176°, 5.40
- 4: C6-C7-S8-H19 -53°, 5.52
- 5: C6-C7-S8-H19 -56°, 6.07

N[C@@H]1CC[C@@H]2CCCO[C@@H]21:

- 1: H11-N1-C2-C3 69°; C4 on C5 axial; C2 on C10 equatorial, 0.00
- 2: H11-N1-C2-C3 -55°; C4 on C5 axial; C2 on C10 equatorial, 0.43
- 3: H11-N1-C2-C3 -172°, 3.12
- 4: H11-N1-C2-C3 65°, 3.25
- 5: H11-N1-C2-C3 176°; C4 on C5 equatorial; C2 on C10 axial, 4.58

N[C@@H]1CC[C@@H]2CCCO[C@H]21:

- 1: H11-N1-C2-C3 176°; C4 on C5 equatorial; C2 on C10 equatorial, 0.00
- 2: H11-N1-C2-C3 60°; C4 on C5 equatorial; C2 on C10 equatorial, 0.04
- 3: H11-N1-C2-C3 51°; C4 on C5 equatorial; C2 on C10 equatorial, 2.29
- 4: H11-N1-C2-C3 62°, 5.86
- 5: H11-N1-C2-C3 176°, 5.92

N[C@@H]1CC[C@H]2CCCO[C@@H]21:

- 1: H11-N1-C2-C3 169°; C4 on C5 equatorial; C2 on C10 equatorial, 0.00
- 2: H11-N1-C2-C3 170°, 5.13
- 3: H11-N1-C2-C3 166°, 5.96

N[C@@H]1CC[C@H]2CCCO[C@H]21:

- 1: H11-N1-C2-C3 -179°; C4 on C5 axial; C2 on C10 equatorial, 0.00
- 2: H11-N1-C2-C3 62°; C4 on C5 axial; C2 on C10 equatorial, 1.01
- 3: H11-N1-C2-C3 -70°; C4 on C5 axial; C2 on C10 equatorial, 1.22
- 4: H11-N1-C2-C3 175°, 3.02
- 5: H11-N1-C2-C3 61°, 3.28